Conformers (calculated, isolated molecules, atoms numbered as in the SMILES, hydrogens last, ±0.1 kcal/mol)

CO[C@H]1C[C@@H](N(C)C)c2cc(/C=N\O)sc2O1

conformer: shape | energy above the lowest (kcal/mol)
1: C1-O2-C3-C4 173°; C4-C5-N6-C7 -68°; C10-C11-C12-N13 180°; C12-N13-O14-H33 -180° | 0.00
2: C1-O2-C3-C4 176°; C4-C5-N6-C7 -65°; C10-C11-C12-N13 180°; C12-N13-O14-H33 180° | 0.75
3: C1-O2-C3-C4 173°; C4-C5-N6-C7 60°; C10-C11-C12-N13 -1°; C12-N13-O14-H33 -180° | 1.63
4: C1-O2-C3-C4 173°; C4-C5-N6-C7 -152°; C10-C11-C12-N13 -2°; C12-N13-O14-H33 -180° | 2.91

NCc1nccc(N)n1

1: H10-N1-C2-C3 -66°; N1-C2-C3-N4 -16°; C6-C7-N8-H16 21° | 0.00
2: H10-N1-C2-C3 66°; N1-C2-C3-N4 -140°; C6-C7-N8-H16 -22° | 0.23
3: H10-N1-C2-C3 -162°; N1-C2-C3-N4 30°; C6-C7-N8-H16 -166° | 0.74
4: H10-N1-C2-C3 50°; N1-C2-C3-N4 149°; C6-C7-N8-H16 -165° | 0.96

O=CCC(=O)Nc1cccc(F)c1

1: O1-C2-C3-C4 5°; C2-C3-C4-O5 175°; C3-C4-N6-C7 180°; C4-N6-C7-C8 -178°; hydrogen bond N6-H···O1 1.89 Å | 0.00
2: O1-C2-C3-C4 2°; C2-C3-C4-O5 178°; C3-C4-N6-C7 180°; C4-N6-C7-C8 2°; hydrogen bond N6-H···O1 1.89 Å | 0.31
3: O1-C2-C3-C4 -133°; C2-C3-C4-O5 -62°; C3-C4-N6-C7 -179°; C4-N6-C7-C8 -180° | 2.15
4: O1-C2-C3-C4 -125°; C2-C3-C4-O5 -74°; C3-C4-N6-C7 -176°; C4-N6-C7-C8 -5° | 2.53

CCc1cccc(CN)c1

1: C1-C2-C3-C4 -90°; C6-C7-C8-N9 -88°; C7-C8-N9-H21 -58° | 0.00
2: C1-C2-C3-C4 -89°; C6-C7-C8-N9 88°; C7-C8-N9-H21 58° | 0.01
3: C1-C2-C3-C4 -90°; C6-C7-C8-N9 -41°; C7-C8-N9-H21 178° | 0.15
4: C1-C2-C3-C4 -12°; C6-C7-C8-N9 89°; C7-C8-N9-H21 57° | 0.87